Calculated binding of pairs of molecules (isolated molecules, best geometry found, against the relaxed molecules far apart, ±0.4 kJ/mol):

| pair | energy gained on contact (kJ/mol) | closest contact |
| --- | --- | --- |
| CC(C)CBS with c1cnc[nH]1 | 19 | H···C 2.69 Å |